# Bond strengths, computed (isolated molecules, 298.15 K, machine-learned potential, ±0.5 kcal/mol)

## COCCP(=O)(O)O

{"bond": "C-O", "radicals_formed": "methyl radical, [CH3] + [O]CCP(=O)(O)O", "bond_dissociation_enthalpy_kcal_per_mol": 85.9}
{"bond": "C-O", "radicals_formed": "methoxy radical, C[O] + [CH2]CP(=O)(O)O", "bond_dissociation_enthalpy_kcal_per_mol": 87.9}
{"bond": "C-C", "radicals_formed": "[CH2]OC + [CH2]P(=O)(O)O", "bond_dissociation_enthalpy_kcal_per_mol": 89.6}
{"bond": "C-P", "radicals_formed": "[CH2]COC + O=[P](O)O", "bond_dissociation_enthalpy_kcal_per_mol": 95.4}
{"bond": "O-P", "radicals_formed": "COCC[P](=O)O + hydroxyl radical, [OH]", "bond_dissociation_enthalpy_kcal_per_mol": 122.5}
{"bond": "C-H", "radicals_formed": "[CH2]OCCP(=O)(O)O + hydrogen atom, [H]", "bond_dissociation_enthalpy_kcal_per_mol": 97.8}
{"bond": "C-H", "radicals_formed": "CO[CH]CP(=O)(O)O + hydrogen atom, [H]", "bond_dissociation_enthalpy_kcal_per_mol": 96.9}
{"bond": "C-H", "radicals_formed": "COC[CH]P(=O)(O)O + hydrogen atom, [H]", "bond_dissociation_enthalpy_kcal_per_mol": 101.3}
{"bond": "O-H", "radicals_formed": "COCCP([O])(=O)O + hydrogen atom, [H]", "bond_dissociation_enthalpy_kcal_per_mol": 115.3}

## 2-difluoromethylpyridine, FC(F)c1ccccn1

{"bond": "C-F", "radicals_formed": "fluorine atom, [F] + F[CH]c1ccccn1", "bond_dissociation_enthalpy_kcal_per_mol": 107.9}
{"bond": "C-C", "radicals_formed": "F[CH]F + [c]1ccccn1", "bond_dissociation_enthalpy_kcal_per_mol": 101.6}
{"bond": "C-H", "radicals_formed": "F[C](F)c1ccccn1 + hydrogen atom, [H]", "bond_dissociation_enthalpy_kcal_per_mol": 95.5}
{"bond": "C-H", "radicals_formed": "FC(F)c1[c]cccn1 + hydrogen atom, [H]", "bond_dissociation_enthalpy_kcal_per_mol": 114.5}
{"bond": "C-H", "radicals_formed": "FC(F)c1c[c]ccn1 + hydrogen atom, [H]", "bond_dissociation_enthalpy_kcal_per_mol": 112.5}
{"bond": "C-H", "radicals_formed": "FC(F)c1cc[c]cn1 + hydrogen atom, [H]", "bond_dissociation_enthalpy_kcal_per_mol": 113.7}
{"bond": "C-H", "radicals_formed": "FC(F)c1ccc[c]n1 + hydrogen atom, [H]", "bond_dissociation_enthalpy_kcal_per_mol": 108.4}